Isomers, computed (isolated molecules, 298.15 K)

**C6H9BO3S (±0.2 kcal/mol)**

isomer,enthalpy above the lowest of these (kcal/mol)
C=C[C@H](S/C=C\C=O)B(O)O,1.7
C=C[C@H](S/C=C/C=O)B(O)O,0.0

**C13H27N5 (±0.8 kcal/mol)**

isomer,enthalpy above the lowest of these (kcal/mol)
C=C[C@]12CNC[C@H](NC)C[C@H]1NCN2CN(C)C,10.2
CN[C@]1(/N=N/C2CCCCCC2)CNCCCN1,0.0

**C13H17FO2Si (±0.3 kcal/mol)**

isomer,enthalpy above the lowest of these (kcal/mol)
C[Si](C)(C)[C@H]1COC(=O)[C@H]1c1ccc(F)cc1,1.4
C[Si](C)(C)[C@H]1COC(=O)[C@@H]1c1ccc(F)cc1,0.0

**C15H18O2Si (±0.8 kcal/mol)**

isomer,enthalpy above the lowest of these (kcal/mol)
COc1ccc([SiH2]OCCc2ccccc2)cc1,26.8
COC(=O)c1cc2ccccc2cc1[Si](C)(C)C,0.0

**C7H11NO4 (±0.2 kcal/mol)**

isomer,enthalpy above the lowest of these (kcal/mol)
CC(C)[C@H]1C[C@@H]([N+](=O)[O-])C(=O)O1,0.1
CC(C)[C@H]1C[C@H]([N+](=O)[O-])C(=O)O1,0.0

**C9H8ClNS (±0.2 kcal/mol)**

isomer,enthalpy above the lowest of these (kcal/mol)
S/C=C\C=N/c1ccc(Cl)cc1,4.6
S/C=C/C=N\c1ccc(Cl)cc1,3.4
S/C=C/C=N/c1ccc(Cl)cc1,1.0
S/C=C\C=N\c1ccc(Cl)cc1,0.0

**C11H14 (±0.5 kcal/mol)**

isomer,enthalpy above the lowest of these (kcal/mol)
Cc1cccc(CC2CC2)c1,10.1
Cc1cccc(C2CCC2)c1,7.9
C=CCCc1cccc(C)c1,4.0
C=Cc1cccc(CCC)c1,2.0
C=C(C)c1ccc(CC)cc1,0.1
C=C(C)c1cccc(CC)c1,0.0

**C8H12F3NO2 (±0.2 kcal/mol)**

isomer,enthalpy above the lowest of these (kcal/mol)
CCO/N=C\[C@H]1CC[C@H]1OC(F)(F)F,1.5
CCO/N=C/[C@H]1CC[C@H]1OC(F)(F)F,0.9
CCO/N=C\[C@H]1CC[C@@H]1OC(F)(F)F,0.3
CCO/N=C/[C@H]1CC[C@@H]1OC(F)(F)F,0.0